# Bond lengths and angles, calculated (isolated molecules, atoms numbered as in the SMILES, hydrogens last)

## C=C[C@@H](N/C=C\CCl)c1ccc(C(F)(F)F)cc1

{"bond": "C1=C2", "length_angstrom": 1.331}
{"bond": "C2-C3", "length_angstrom": 1.502}
{"bond": "C3-N4", "length_angstrom": 1.459}
{"bond": "N4-C5", "length_angstrom": 1.385}
{"bond": "C5=C6", "length_angstrom": 1.342}
{"bond": "C6-C7", "length_angstrom": 1.483}
{"bond": "C7-Cl8", "length_angstrom": 1.821}
{"bond": "C3-C9", "length_angstrom": 1.516}
{"bond": "C9:C10", "length_angstrom": 1.393}
{"bond": "C10:C11", "length_angstrom": 1.388}
{"bond": "C11:C12", "length_angstrom": 1.390}
{"bond": "C12-C13", "length_angstrom": 1.499}
{"bond": "C13-F14", "length_angstrom": 1.337}
{"bond": "C13-F15", "length_angstrom": 1.342}
{"bond": "C13-F16", "length_angstrom": 1.338}
{"bond": "C12:C17", "length_angstrom": 1.390}
{"bond": "C17:C18", "length_angstrom": 1.389}
{"bond": "C18:C9", "length_angstrom": 1.394}

{"angle": "C1-C2-C3", "value_degrees": 123.4}
{"angle": "C2-C3-N4", "value_degrees": 108.5}
{"angle": "C2-C3-C9", "value_degrees": 109.9}
{"angle": "N4-C3-C9", "value_degrees": 111.1}
{"angle": "C3-N4-C5", "value_degrees": 118.0}
{"angle": "N4-C5-C6", "value_degrees": 124.4}
{"angle": "C5-C6-C7", "value_degrees": 122.1}
{"angle": "C6-C7-Cl8", "value_degrees": 112.6}
{"angle": "C3-C9-C10", "value_degrees": 119.6}
{"angle": "C3-C9-C18", "value_degrees": 121.1}
{"angle": "C10-C9-C18", "value_degrees": 119.2}
{"angle": "C9-C10-C11", "value_degrees": 120.7}
{"angle": "C10-C11-C12", "value_degrees": 119.5}
{"angle": "C11-C12-C13", "value_degrees": 119.7}

## C=CC/C(=N/O)c1ccc(Cl)cc1

{"bond": "C1=C2", "length_angstrom": 1.331}
{"bond": "C2-C3", "length_angstrom": 1.501}
{"bond": "C3-C4", "length_angstrom": 1.508}
{"bond": "C4=N5", "length_angstrom": 1.282}
{"bond": "N5-O6", "length_angstrom": 1.403}
{"bond": "C4-C7", "length_angstrom": 1.482}
{"bond": "C7:C8", "length_angstrom": 1.395}
{"bond": "C8:C9", "length_angstrom": 1.389}
{"bond": "C9:C10", "length_angstrom": 1.387}
{"bond": "C10-Cl11", "length_angstrom": 1.731}
{"bond": "C10:C12", "length_angstrom": 1.389}
{"bond": "C12:C13", "length_angstrom": 1.388}
{"bond": "C13:C7", "length_angstrom": 1.396}

{"angle": "C1-C2-C3", "value_degrees": 124.3}
{"angle": "C2-C3-C4", "value_degrees": 111.5}
{"angle": "C3-C4-N5", "value_degrees": 115.1}
{"angle": "C3-C4-C7", "value_degrees": 118.8}
{"angle": "N5-C4-C7", "value_degrees": 126.1}
{"angle": "C4-N5-O6", "value_degrees": 112.8}
{"angle": "C4-C7-C8", "value_degrees": 119.7}
{"angle": "C4-C7-C13", "value_degrees": 121.4}
{"angle": "C8-C7-C13", "value_degrees": 118.8}
{"angle": "C7-C8-C9", "value_degrees": 121.0}
{"angle": "C8-C9-C10", "value_degrees": 119.0}
{"angle": "C9-C10-Cl11", "value_degrees": 119.5}
{"angle": "C9-C10-C12", "value_degrees": 121.1}
{"angle": "Cl11-C10-C12", "value_degrees": 119.4}

## C=CC/C(=N\O)c1ccc(Cl)cc1

{"bond": "C1=C2", "length_angstrom": 1.331}
{"bond": "C2-C3", "length_angstrom": 1.503}
{"bond": "C3-C4", "length_angstrom": 1.507}
{"bond": "C4=N5", "length_angstrom": 1.284}
{"bond": "N5-O6", "length_angstrom": 1.402}
{"bond": "C4-C7", "length_angstrom": 1.477}
{"bond": "C7:C8", "length_angstrom": 1.399}
{"bond": "C8:C9", "length_angstrom": 1.386}
{"bond": "C9:C10", "length_angstrom": 1.391}
{"bond": "C10-Cl11", "length_angstrom": 1.730}
{"bond": "C10:C12", "length_angstrom": 1.386}
{"bond": "C12:C13", "length_angstrom": 1.390}
{"bond": "C13:C7", "length_angstrom": 1.395}

{"angle": "C1-C2-C3", "value_degrees": 124.0}
{"angle": "C2-C3-C4", "value_degrees": 111.5}
{"angle": "C3-C4-N5", "value_degrees": 123.2}
{"angle": "C3-C4-C7", "value_degrees": 120.8}
{"angle": "N5-C4-C7", "value_degrees": 116.0}
{"angle": "C4-N5-O6", "value_degrees": 111.5}
{"angle": "C4-C7-C8", "value_degrees": 120.7}
{"angle": "C4-C7-C13", "value_degrees": 120.5}
{"angle": "C8-C7-C13", "value_degrees": 118.8}
{"angle": "C7-C8-C9", "value_degrees": 120.8}
{"angle": "C8-C9-C10", "value_degrees": 119.3}
{"angle": "C9-C10-Cl11", "value_degrees": 119.4}
{"angle": "C9-C10-C12", "value_degrees": 121.0}
{"angle": "Cl11-C10-C12", "value_degrees": 119.5}

## CS(=O)(=O)c1cncc(S(C)(=O)=O)c1

{"bond": "C1-S2", "length_angstrom": 1.765}
{"bond": "S2=O3", "length_angstrom": 1.431}
{"bond": "S2=O4", "length_angstrom": 1.431}
{"bond": "S2-C5", "length_angstrom": 1.768}
{"bond": "C5:C6", "length_angstrom": 1.393}
{"bond": "C6:N7", "length_angstrom": 1.335}
{"bond": "N7:C8", "length_angstrom": 1.335}
{"bond": "C8:C9", "length_angstrom": 1.393}
{"bond": "C9-S10", "length_angstrom": 1.768}
{"bond": "S10-C11", "length_angstrom": 1.765}
{"bond": "S10=O12", "length_angstrom": 1.431}
{"bond": "S10=O13", "length_angstrom": 1.431}
{"bond": "C9:C14", "length_angstrom": 1.387}
{"bond": "C14:C5", "length_angstrom": 1.387}

{"angle": "C1-S2-O3", "value_degrees": 108.2}
{"angle": "C1-S2-O4", "value_degrees": 108.0}
{"angle": "C1-S2-C5", "value_degrees": 103.4}
{"angle": "O3-S2-O4", "value_degrees": 121.2}
{"angle": "O3-S2-C5", "value_degrees": 107.4}
{"angle": "O4-S2-C5", "value_degrees": 107.3}
{"angle": "S2-C5-C6", "value_degrees": 120.2}
{"angle": "S2-C5-C14", "value_degrees": 120.0}
{"angle": "C6-C5-C14", "value_degrees": 119.8}
{"angle": "C5-C6-N7", "value_degrees": 123.1}
{"angle": "C6-N7-C8", "value_degrees": 117.3}
{"angle": "N7-C8-C9", "value_degrees": 123.1}
{"angle": "C8-C9-S10", "value_degrees": 120.1}
{"angle": "C8-C9-C14", "value_degrees": 119.8}

## CC(C)COc1cccc(O)c1

{"bond": "C1-C2", "length_angstrom": 1.522}
{"bond": "C2-C3", "length_angstrom": 1.523}
{"bond": "C2-C4", "length_angstrom": 1.515}
{"bond": "C4-O5", "length_angstrom": 1.419}
{"bond": "O5-C6", "length_angstrom": 1.357}
{"bond": "C6:C7", "length_angstrom": 1.398}
{"bond": "C7:C8", "length_angstrom": 1.382}
{"bond": "C8:C9", "length_angstrom": 1.394}
{"bond": "C9:C10", "length_angstrom": 1.386}
{"bond": "C10-O11", "length_angstrom": 1.365}
{"bond": "C10:C12", "length_angstrom": 1.394}
{"bond": "C12:C6", "length_angstrom": 1.390}

{"angle": "C1-C2-C3", "value_degrees": 111.2}
{"angle": "C1-C2-C4", "value_degrees": 111.1}
{"angle": "C3-C2-C4", "value_degrees": 109.2}
{"angle": "C2-C4-O5", "value_degrees": 108.4}
{"angle": "C4-O5-C6", "value_degrees": 117.6}
{"angle": "O5-C6-C7", "value_degrees": 115.7}
{"angle": "O5-C6-C12", "value_degrees": 123.8}
{"angle": "C7-C6-C12", "value_degrees": 120.5}
{"angle": "C6-C7-C8", "value_degrees": 119.3}
{"angle": "C7-C8-C9", "value_degrees": 121.1}
{"angle": "C8-C9-C10", "value_degrees": 118.7}
{"angle": "C9-C10-O11", "value_degrees": 122.5}
{"angle": "C9-C10-C12", "value_degrees": 121.3}
{"angle": "O11-C10-C12", "value_degrees": 116.2}

## CCNC(=O)NCl

{"bond": "C1-C2", "length_angstrom": 1.519}
{"bond": "C2-N3", "length_angstrom": 1.452}
{"bond": "N3-C4", "length_angstrom": 1.346}
{"bond": "C4=O5", "length_angstrom": 1.215}
{"bond": "C4-N6", "length_angstrom": 1.413}
{"bond": "N6-Cl7", "length_angstrom": 1.720}

{"angle": "C1-C2-N3", "value_degrees": 112.7}
{"angle": "C2-N3-C4", "value_degrees": 120.3}
{"angle": "N3-C4-O5", "value_degrees": 125.3}
{"angle": "N3-C4-N6", "value_degrees": 116.6}
{"angle": "O5-C4-N6", "value_degrees": 118.1}
{"angle": "C4-N6-Cl7", "value_degrees": 118.2}